Calculated enthalpies of isomers (isolated molecules, 298.15 K)

C10H9F3O (±0.01 eV):

{"isomer": "FC(F)(F)/C=C\\[C@H]1C[C@H]1c1ccco1", "relative_enthalpy_ev": 0.113}
{"isomer": "FC(F)(F)/C=C\\[C@H]1C[C@@H]1c1ccco1", "relative_enthalpy_ev": 0.093}
{"isomer": "FC(F)(F)/C=C/[C@H]1C[C@H]1c1ccco1", "relative_enthalpy_ev": 0.012}
{"isomer": "FC(F)(F)/C=C/[C@H]1C[C@@H]1c1ccco1", "relative_enthalpy_ev": 0.000}

C5H4OS (±0.014 eV):

{"isomer": "C#CCC(S)=C=O", "relative_enthalpy_ev": 2.407}
{"isomer": "C#CCC(=S)C=O", "relative_enthalpy_ev": 2.391}
{"isomer": "S=Cc1ccco1", "relative_enthalpy_ev": 0.776}
{"isomer": "O=Cc1cccs1", "relative_enthalpy_ev": 0.000}

C16H21N3O2S2 (±0.014 eV):

{"isomer": "O=Cc1sc(N[C@H]2NC[C@H]3CCS[C@@H]32)cc1C(=O)[C@H]1CCCN1", "relative_enthalpy_ev": 0.425}
{"isomer": "O=Cc1sc(N[C@H]2NC[C@H]3CCS[C@@H]32)cc1C(=O)[C@@H]1CCCN1", "relative_enthalpy_ev": 0.422}
{"isomer": "O=Cc1sc(N[C@H]2NC[C@@H]3CCS[C@H]32)cc1C(=O)[C@H]1CCCN1", "relative_enthalpy_ev": 0.362}
{"isomer": "O=Cc1sc(N[C@H]2NC[C@H]3CCS[C@H]32)cc1C(=O)[C@H]1CCCN1", "relative_enthalpy_ev": 0.000}

C9H8O2 (±0.02 eV):

{"isomer": "C#CCC(=O)C(=O)CC#CC", "relative_enthalpy_ev": 4.019}
{"isomer": "C#CCC(=O)CCC(=O)C#C", "relative_enthalpy_ev": 3.971}
{"isomer": "C#CC(=O)CCC(=O)C#CC", "relative_enthalpy_ev": 3.898}
{"isomer": "C#CC/C(=C\\C=C)C(=O)C=O", "relative_enthalpy_ev": 3.607}
{"isomer": "C=C/C=C(\\C#CC)C(=O)C=O", "relative_enthalpy_ev": 3.322}
{"isomer": "CC(=O)CC#Cc1ccco1", "relative_enthalpy_ev": 2.542}
{"isomer": "C#CCc1ccc(C(C)=O)o1", "relative_enthalpy_ev": 2.468}
{"isomer": "C=C/C=C(/C=O)c1ccco1", "relative_enthalpy_ev": 1.964}
{"isomer": "O=C/C=C/c1cccc(O)c1", "relative_enthalpy_ev": 0.812}
{"isomer": "OCc1ccc2ccoc2c1", "relative_enthalpy_ev": 0.692}
{"isomer": "CC(=O)C(=O)c1ccccc1", "relative_enthalpy_ev": 0.444}
{"isomer": "C=Cc1cccc(C(=O)O)c1", "relative_enthalpy_ev": 0.000}